Isomers of C15H21NO2 (computed, gas phase, 298.15 K, machine-learned potential, ±0.8 kcal/mol)

| isomer | enthalpy above the lowest of these (kcal/mol) |
| --- | --- |
| NC(=O)[C@H]1CC[C@H](CO)[C@@H](Cc2ccccc2)C1 | 0.0 |
| COc1ccc([C@@H]2CC[C@@H](NC(C)=O)CC2)cc1 | 8.7 |
| Cc1ncccc1COC(=O)C1CCCCCC1 | 12.3 |
| O=C(NCC1CC1)[C@H](CO)CCc1ccccc1 | 28.2 |
| OCc1ccccc1O[C@H]1C[C@H]2CCNCC[C@@H]21 | 50.4 |
| C=C[C@H](OC/C=C/c1ccc(OC)cc1)N(C)C | 74.7 |